# Computed tautomeric equilibria (gas phase, 298.15 K, from a machine-learned potential, ±0.5 kcal/mol)

tautomer A: tautomer B, ΔH (A to B) (kcal/mol), ΔG (A to B) (kcal/mol), B at equilibrium (%)
O=C1CCC(CO)CC1O: OCC1CC=C(O)C(O)C1, 11.7, 11.6, <1
O=C1CCC(CO)CC1O: OCC1CCC(O)=C(O)C1, 9.2, 8.8, <1
O=C1CCC(CO)CC1O: OCC1C=C(O)C(O)CC1, 11.4, 11.7, <1
O=C1CCC(CO)CC1O: O=C1CC(CO)CCC1O, 0.1, 0.0, 49
O=C1CCC(CO)CC1S: OCC1C=C(S)C(O)CC1, 11.6, 11.7, <1
O=C1CCC(CO)CC1S: OCC1CC=C(O)C(S)C1, 8.5, 8.9, <1
O=C1CCC(CO)CC1S: OCC1CCC(O)C(=S)C1, 7.5, 8.1, <1
O=C1CCC(CO)CC1S: OCC1CCC(O)=C(S)C1, 4.4, 4.5, <1
O=C1CCC(CO)CC1[N+](=O)[O-]: O=[N+]([O-])C1=C(O)CCC(CO)C1, -2.4, -1.5, 93
O=C1CCC(CO)CC1[N+](=O)[O-]: O=[N+]([O-])C1CC(CO)CC=C1O, 5.8, 6.4, <1
O=C1CCC(CO)CC1[N+](=O)[O-]: O=C1CCC(CO)CC1=[N+]([O-])O, 1.3, 2.2, 2
O=C1CCC(CO)CC1[N+](=O)[O-]: [O-][N+](O)=C1CC(CO)CC=C1O, 11.4, 11.7, <1